Heats of reaction (computed, isolated molecules, 298.15 K, ±3 kJ/mol)

reaction	type	ΔH (kJ/mol)	ΔG (kJ/mol)
CCC=CC(C=O)C1CO1 + chlorine, ClCl -> O=CC(C=CCCCl)C1CO1 + hydrogen chloride, Cl	chlorination of a saturated carbon	-117	-113
CCC=CC(C=O)C1CO1 + hydrogen, [H][H] -> CCC=CC(CO)C1CO1	hydrogenation of the C=O bond	-81	-42
CCC=CCC=O + hydrogen bromide, Br -> CCC(Br)CCC=O	addition of hydrogen bromide to the C=C bond	-76	-29
CCC=CCC=O + hydroxylamine, NO -> CCC=CCC=NO + water, O	oxime formation	-55	-48
CN(C)C=CC(C=O)CO + hydrogen chloride, Cl -> CN(C)CC(Cl)C(C=O)CO	addition of hydrogen chloride to the C=C bond	-33	16
CN(C)C=CC(C=O)CO + water, O -> CN(C)CC(O)C(C=O)CO	addition of water to the C=C bond	-33	21
CN(C)C=CC(Cl)C=O + hydrogen cyanide, C#N -> CN(C)C=CC(Cl)C(O)C#N	addition of hydrogen cyanide to the carbonyl group	-66	-17
CN(C)C=CC(Cl)C=O + hydrogen, [H][H] -> CN(C)C=CC(Cl)CO	hydrogenation of the C=O bond	-87	-49